Bond dissociation enthalpy by substituent, calculated (gas phase, 298.15 K, ±0.5 kcal/mol)

substituent      molecule            product                      bond dissociation enthalpy (kcal/mol)
acetamido        CC(=O)NCCCCCN       CC(=O)NCC[CH]CCN + [H]       95.1
hydroxymethyl    NCCCCCCO            NCC[CH]CCCO + [H]            96.5
carbamoyl        NCCCCCC(N)=O        NCC[CH]CCC(N)=O + [H]        96.6
dimethylamino    CN(C)CCCCCN         CN(C)CC[CH]CCN + [H]         96.7
methoxy          COCCCCCN            COCC[CH]CCN + [H]            97.5
carboxy          NCCCCCC(=O)O        NCC[CH]CCC(=O)O + [H]        97.6
vinyl            C=CCCCCCN           C=CCC[CH]CCN + [H]           97.9
acetyl           CC(=O)CCCCCN        CC(=O)CC[CH]CCN + [H]        98.2
acetoxy          CC(=O)OCCCCCN       CC(=O)OCC[CH]CCN + [H]       98.3
methylsulfonyl   CS(=O)(=O)CCCCCN    CS(=O)(=O)CC[CH]CCN + [H]    98.3
tert-butyl       CC(C)(C)CCCCCN      CC(C)(C)CC[CH]CCN + [H]      98.4
benzyl           NCCCCCCc1ccccc1     NCC[CH]CCCc1ccccc1 + [H]     98.4
amino            NCCCCCN             NCC[CH]CCN + [H]             98.5
cyclopropyl      NCCCCCC1CC1         NCC[CH]CCC1CC1 + [H]         98.6
bromo            NCCCCCBr            NCC[CH]CCBr + [H]            98.7
formyl           NCCCCCC=O           NCC[CH]CCC=O + [H]           98.7
methylthio       CSCCCCCN            CSCC[CH]CCN + [H]            98.8
ethyl            CCCCCCCN            CCCC[CH]CCN + [H]            98.9
aminomethyl      NCCCCCCN            NCC[CH]CCCN + [H]            98.9
mercapto         NCCCCCS             NCC[CH]CCS + [H]             98.9
nitro            NCCCCC[N+](=O)[O-]  NCC[CH]CC[N+](=O)[O-] + [H]  98.9
cyano            N#CCCCCCN           N#CCC[CH]CCN + [H]           98.9
isopropyl        CC(C)CCCCCN         CC(C)CC[CH]CCN + [H]         99.0
chloro           NCCCCCCl            NCC[CH]CCCl + [H]            99.0
ethynyl          C#CCCCCCN           C#CCC[CH]CCN + [H]           99.0
trifluoromethyl  NCCCCCC(F)(F)F      NCC[CH]CCC(F)(F)F + [H]      99.2
fluoro           NCCCCCF             NCC[CH]CCF + [H]             99.2
methoxycarbonyl  COC(=O)CCCCCN       COC(=O)CC[CH]CCN + [H]       99.3

substituent      molecule                   product                             bond dissociation enthalpy (kcal/mol)
vinyl            C=CCOc1cccc(O)c1           [CH2]C=C + [O]c1cccc(O)c1           51.0
ethynyl          C#CCOc1cccc(O)c1           C#C[CH2] + [O]c1cccc(O)c1           51.9
phenyl           Oc1cccc(OCc2ccccc2)c1      [O]c1cccc(O)c1 + [CH2]c1ccccc1      53.7
cyano            N#CCOc1cccc(O)c1           [CH2]C#N + [O]c1cccc(O)c1           54.0
formyl           O=CCOc1cccc(O)c1           [CH2]C=O + [O]c1cccc(O)c1           56.9
carboxy          O=C(O)COc1cccc(O)c1        [CH2]C(=O)O + [O]c1cccc(O)c1        58.6
methylthio       CSCOc1cccc(O)c1            [CH2]SC + [O]c1cccc(O)c1            58.7
methoxycarbonyl  COC(=O)COc1cccc(O)c1       [CH2]C(=O)OC + [O]c1cccc(O)c1       59.2
acetyl           CC(=O)COc1cccc(O)c1        [CH2]C(C)=O + [O]c1cccc(O)c1        59.3
mercapto         Oc1cccc(OCS)c1             [O]c1cccc(O)c1 + [CH2]S             59.4
dimethylamino    CN(C)COc1cccc(O)c1         [CH2]N(C)C + [O]c1cccc(O)c1         62.5
carbamoyl        NC(=O)COc1cccc(O)c1        [CH2]C(N)=O + [O]c1cccc(O)c1        63.1
acetamido        CC(=O)NCOc1cccc(O)c1       [CH2]NC(C)=O + [O]c1cccc(O)c1       63.6
cyclopropyl      Oc1cccc(OCC2CC2)c1         [O]c1cccc(O)c1 + [CH2]C1CC1         64.1
H                COc1cccc(O)c1              [CH3] + [O]c1cccc(O)c1              64.6
amino            NCOc1cccc(O)c1             [CH2]N + [O]c1cccc(O)c1             64.7
chloro           Oc1cccc(OCCl)c1            [O]c1cccc(O)c1 + [CH2]Cl            64.9
nitro            O=[N+]([O-])COc1cccc(O)c1  [CH2][N+](=O)[O-] + [O]c1cccc(O)c1  64.9
trifluoromethyl  Oc1cccc(OCC(F)(F)F)c1      [O]c1cccc(O)c1 + [CH2]C(F)(F)F      65.1
methylsulfonyl   CS(=O)(=O)COc1cccc(O)c1    [CH2]S(C)(=O)=O + [O]c1cccc(O)c1    65.4
bromo            Oc1cccc(OCBr)c1            [O]c1cccc(O)c1 + [CH2]Br            65.6
methyl           CCOc1cccc(O)c1             [CH2]C + [O]c1cccc(O)c1             66.9
ethyl            CCCOc1cccc(O)c1            [CH2]CC + [O]c1cccc(O)c1            67.2
isopropyl        CC(C)COc1cccc(O)c1         [CH2]C(C)C + [O]c1cccc(O)c1         67.6
benzyl           Oc1cccc(OCCc2ccccc2)c1     [O]c1cccc(O)c1 + [CH2]Cc1ccccc1     67.6
aminomethyl      NCCOc1cccc(O)c1            [CH2]CN + [O]c1cccc(O)c1            68.0
hydroxymethyl    OCCOc1cccc(O)c1            [CH2]CO + [O]c1cccc(O)c1            68.1
tert-butyl       CC(C)(C)COc1cccc(O)c1      [CH2]C(C)(C)C + [O]c1cccc(O)c1      68.3
acetoxy          CC(=O)OCOc1cccc(O)c1       [CH2]OC(C)=O + [O]c1cccc(O)c1       68.5
methoxy          COCOc1cccc(O)c1            [CH2]OC + [O]c1cccc(O)c1            68.7
hydroxy          OCOc1cccc(O)c1             [CH2]O + [O]c1cccc(O)c1             69.0
fluoro           Oc1cccc(OCF)c1             [O]c1cccc(O)c1 + [CH2]F             73.0